Conformers of COC(=O)[C@H]1CC[C@H](C(=O)Nc2nnco2)CO1 (calculated, isolated molecules, atoms numbered as in the SMILES, hydrogens last, from a machine-learned potential, ±0.4 kJ/mol)

conformer	shape	ΔE (kJ/mol)
1	C1-O2-C3-O4 -1°; O2-C3-C5-C6 62°; C7-C8-C9-O10 73°; C8-C9-N11-C12 171°; C9-N11-C12-N13 -139°; C3 on C5 axial; C9 on C8 axial; hydrogen bond N11-H···O18 1.97 Å	0.0
2	C1-O2-C3-O4 -1°; O2-C3-C5-C6 -150°; C7-C8-C9-O10 -100°; C8-C9-N11-C12 6°; C9-N11-C12-N13 -3°; C3 on C5 equatorial; C9 on C8 equatorial	5.2
3	C1-O2-C3-O4 -2°; O2-C3-C5-C6 -175°; C7-C8-C9-O10 -76°; C8-C9-N11-C12 -171°; C9-N11-C12-N13 149°; C3 on C5 equatorial; C9 on C8 equatorial	12.8
4	C1-O2-C3-O4 1°; O2-C3-C5-C6 -93°; C7-C8-C9-O10 -21°; C8-C9-N11-C12 -3°; C9-N11-C12-N13 179°; C3 on C5 equatorial; C9 on C8 equatorial	14.6
5	C1-O2-C3-O4 -2°; O2-C3-C5-C6 179°; C7-C8-C9-O10 -22°; C8-C9-N11-C12 -5°; C9-N11-C12-N13 -177°; C3 on C5 equatorial; C9 on C8 equatorial	14.9